Molecules relaxed and distorted, calculated positions (Å). Atoms in the order of the SMILES, hydrogens last

CC(=O)OCC(C)C:

0.247 eV higher:
atom  x (Å)   y (Å)   z (Å)
C1    2.909   -1.564  -0.542
C2    1.538   -0.988  -0.905
O3    1.337   -0.410  -1.943
O4    0.596   -1.193  0.033
C5    -0.706  -0.660  -0.265
C6    -0.821  0.809   0.099
C7    -2.211  1.300   -0.283
C8    -0.545  1.035   1.579
H9    2.730   -2.636  -0.275
H10   3.182   -1.096  0.440
H11   3.585   -1.424  -1.263
H12   -0.916  -0.814  -1.322
H13   -1.391  -1.256  0.336
H14   -0.082  1.353   -0.494
H15   -2.325  2.357   -0.050
H16   -2.978  0.753   0.270
H17   -2.401  1.167   -1.348
H18   -1.288  0.514   2.188
H19   0.439   0.666   1.862
H20   -0.597  2.095   1.823

Relaxed:
atom  x (Å)   y (Å)   z (Å)
C1    2.851   -1.575  -0.479
C2    1.538   -0.988  -0.905
O3    1.337   -0.410  -1.943
O4    0.596   -1.193  0.033
C5    -0.706  -0.660  -0.265
C6    -0.821  0.809   0.099
C7    -2.211  1.300   -0.283
C8    -0.545  1.035   1.579
H9    2.730   -2.636  -0.275
H10   3.182   -1.096  0.440
H11   3.585   -1.424  -1.263
H12   -0.916  -0.814  -1.322
H13   -1.391  -1.256  0.336
H14   -0.082  1.353   -0.494
H15   -2.325  2.357   -0.050
H16   -2.978  0.753   0.270
H17   -2.401  1.167   -1.348
H18   -1.288  0.514   2.188
H19   0.439   0.666   1.862
H20   -0.597  2.095   1.823

CSCC(=O)[C@H](O)Br:

Relaxed:
atom  x (Å)   y (Å)   z (Å)
C1    0.388   0.752   2.274
S2    -0.551  1.548   0.959
C3    0.460   1.071   -0.466
C4    0.278   -0.402  -0.656
O5    1.040   -1.232  -0.207
C6    -0.964  -0.891  -1.384
O7    -1.198  -2.205  -1.160
Br8   -0.527  -0.506  -3.303
H9    0.451   -0.322  2.118
H10   1.386   1.178   2.338
H11   -0.151  0.953   3.196
H12   1.507   1.308   -0.294
H13   0.078   1.631   -1.317
H14   -1.852  -0.297  -1.203
H15   -0.347  -2.588  -0.892

0.672 eV higher:
atom  x (Å)   y (Å)   z (Å)
C1    0.346   0.787   2.320
S2    -0.535  1.540   0.955
C3    0.388   1.127   -0.481
C4    0.237   -0.436  -0.681
O5    0.989   -1.310  -0.204
C6    -0.949  -0.882  -1.333
O7    -1.133  -2.177  -1.164
Br8   -0.542  -0.485  -3.321
H9    0.487   -0.286  2.203
H10   1.393   1.138   2.345
H11   -0.180  1.096   3.185
H12   1.495   1.293   -0.289
H13   0.048   1.677   -1.294
H14   -1.834  -0.292  -1.198
H15   -0.389  -2.602  -0.825

C#CC[C@H](S)CO:

0.252 eV higher:
atom  x (Å)   y (Å)   z (Å)
C1    -0.796  2.286   -1.192
C2    -0.870  1.542   -0.283
C3    -0.880  0.604   0.844
C4    0.178   -0.491  0.793
S5    1.832   0.218   0.887
C6    0.079   -1.377  -0.448
O7    0.994   -2.424  -0.472
H8    -0.786  3.002   -2.000
H9    -0.838  1.139   1.778
H10   -1.889  0.085   0.851
H11   0.085   -1.129  1.616
H12   1.738   1.073   -0.100
H13   0.165   -0.756  -1.367
H14   -0.883  -1.798  -0.512
H15   1.892   -2.011  -0.364

Relaxed:
atom  x (Å)   y (Å)   z (Å)
C1    -0.794  2.302   -1.202
C2    -0.860  1.530   -0.278
C3    -0.910  0.585   0.836
C4    0.184   -0.484  0.769
S5    1.853   0.222   0.914
C6    0.065   -1.356  -0.474
O7    1.001   -2.407  -0.482
H8    -0.752  2.984   -2.013
H9    -0.820  1.131   1.774
H10   -1.884  0.089   0.838
H11   0.096   -1.125  1.647
H12   1.718   1.087   -0.101
H13   0.156   -0.727  -1.366
H14   -0.921  -1.823  -0.490
H15   1.870   -2.005  -0.372